Calculated electron affinities of radicals (isolated molecules, 298.15 K, ±0.5 kcal/mol)

radical	anion	electron affinity (kcal/mol)
O=C[C]1COCO1	O=C[C-]1COCO1	35.1
[CH2]C(=O)OC(CC(C)(C)C)C(C)(C)C	[CH2-]C(=O)OC(CC(C)(C)C)C(C)(C)C	45.1
CC([CH]C=O)P(C)C	CC([CH-]C=O)P(C)C	45.4
C#CC1CCC([O])CC1	C#CC1CCC([O-])CC1	49.0
O=C1[CH]C([N+](=O)[O-])CCN1	O=C1[CH-]C([N+](=O)[O-])CCN1	52.4
[CH2]C(=O)c1cccc(C(=O)OCCO)c1	[CH2-]C(=O)c1cccc(C(=O)OCCO)c1	54.4
[CH2]C(=O)c1cc(OC)cc(C(F)(F)F)c1	[CH2-]C(=O)c1cc(OC)cc(C(F)(F)F)c1	55.3
CC(=O)c1cccc(C(=O)OCC[O])c1	CC(=O)c1cccc(C(=O)OCC[O-])c1	59.9
O=C1CC([N+](=O)[O-])CC[N]1	O=C1CC([N+](=O)[O-])CC[N-]1	70.2
[C]#CC1CCC(O)CC1	[C-]#CC1CCC(O)CC1	71.5
[C]#CCc1cccc(CCl)c1	[C-]#CCc1cccc(CCl)c1	74.7